## Reaction enthalpies from bond strengths, computed (isolated molecules, 298.15 K, bond dissociation enthalpies in kJ/mol, machine-learned potential, ±2 kJ/mol)

C=CCCOCC(C)C + Cl → CCl + C=CCCOCCC
Broken: C-C in C=CCCOCC(C)C 374.6, Cl-H in Cl 431.1
Formed: C-Cl in CCl 349.7, C-H in C=CCCOCCC 416.4
ΔH = 805.7 - 766.1 = 39.6 kJ/mol

CNC(=O)C(N)CO + OO → CNC(=O)C(N)C(O)O + O
Broken: C-H in CNC(=O)C(N)CO 389.3, O-O in OO 209.5
Formed: C-O in CNC(=O)C(N)C(O)O 404.7, H-O in O 496.4
ΔH = 598.8 - 901.1 = -302.3 kJ/mol